Vibrations (computed, isolated molecules, harmonic):

**O=CC[SiH2]CCO, C4H10O2Si**

Frequencies (harmonic, cm-1): 67, 93, 128, 174, 214, 228, 243, 407, 502, 560, 604, 632, 670, 687, 757, 827, 906, 951, 960, 974, 1003, 1037, 1092, 1159, 1179, 1191, 1221, 1322, 1408, 1427, 1431, 1451, 1458, 1522, 1746, 2227, 2248, 2957, 3018, 3021, 3062, 3074, 3081, 3135, 3700
Zero-point energy: 3.704 eV
Entropy at 298.15 K (vibrations below 60 cm^-1 counted as 60): 387.4 J/(mol K)
Rotational constants (GHz): 2.378, 1.977, 1.227

**O=CC[SiH2]O, C2H6O2Si**

Frequencies (harmonic, cm-1): 87, 118, 188, 269, 435, 491, 603, 658, 739, 774, 874, 936, 960, 980, 990, 1009, 1159, 1193, 1419, 1448, 1741, 2244, 2281, 2957, 3058, 3129, 3802
Zero-point energy: 2.141 eV
Entropy at 298.15 K (vibrations below 60 cm^-1 counted as 60): 335.0 J/(mol K)
Rotational constants (GHz): 6.679, 3.063, 2.296